Relaxed molecules: calculated positions (Å); atoms in no particular order

atom x y z
C1 -0.307 -2.944 -1.102
C2 -0.666 0.438 0.753
C3 0.477 1.424 0.650
F4 0.137 -2.945 -2.368
H5 0.577 -1.364 0.888
C6 -0.234 -0.927 0.318
H7 -1.584 -1.179 -1.283
H8 1.449 0.756 -1.138
F9 -1.304 -3.839 -1.046
H10 -2.031 1.713 0.238
H11 0.246 2.001 -1.399
C12 0.942 2.021 1.749
H13 -0.964 0.371 1.806
H14 1.763 2.724 1.702
C15 1.032 1.672 -0.719
H16 0.515 1.816 2.722
F17 0.684 -3.408 -0.337
C18 -0.775 -1.590 -0.697
O19 -1.771 0.834 -0.044
H20 1.812 2.428 -0.691

Bonds of each atom but hydrogen, with their lengths:
C1: F4 1.342, F9 1.341, F17 1.335, C18 1.489
C2: C3 1.513, C6 1.496, H13 1.096, O19 1.419
C3: C2 1.513, C12 1.334, C15 1.498
F4: C1 1.342
C6: C2 1.496, H5 1.083, C18 1.328
F9: C1 1.341
C12: C3 1.334, H14 1.082, H16 1.082
C15: C3 1.498, H8 1.090, H11 1.090, H20 1.087
F17: C1 1.335
C18: C1 1.489, C6 1.328, H7 1.080
O19: C2 1.419, H10 0.959

Double bonds: C3=C12, C6=C18

C2 [C@@H]: H13, O19, C6 clockwise seen from C3
C6=C18 E: C2 and C1 on opposite sides

SMILES: C=C(C)[C@@H](O)/C=C/C(F)(F)F

Atoms in the order of the SMILES: C12, C3, C15, C2, O19, C6, C18, C1, F9, F4, F17

atom x y z
H1 -1.913 -1.075 -0.560
H2 1.327 -1.303 2.565
H3 -0.317 -2.825 2.007
C4 2.425 -1.010 -1.176
O5 1.533 -1.113 1.649
H6 0.247 -0.061 -2.266
H7 2.132 0.821 -0.035
H8 -1.411 3.543 1.129
B9 0.772 -1.781 0.729
C10 -1.504 2.536 0.750
C11 -2.839 0.534 0.501
H12 3.242 -1.326 -0.533
H13 0.578 -2.282 -1.401
C14 -0.472 1.921 0.048
C15 -0.601 0.621 -0.437
H16 2.658 -1.264 -2.208
C17 0.992 -1.478 -0.796
H18 2.329 1.180 -1.767
F19 -3.670 2.408 1.649
C20 -2.668 1.826 0.964
O21 -0.186 -2.699 1.067
H22 0.448 2.464 -0.120
C23 -1.797 -0.060 -0.202
C24 1.958 0.454 -1.045
C25 0.507 -0.040 -1.204
H26 -3.766 0.013 0.692

Bonds of each atom but hydrogen, with their lengths:
C4: H12 1.087, H16 1.088, C17 1.555, C24 1.542
O5: H2 0.958, B9 1.368
B9: O5 1.368, C17 1.570, O21 1.369
C10: H8 1.080, C14 1.391, C20 1.380
C11: C20 1.383, C23 1.390, H26 1.080
C14: C10 1.391, C15 1.394, H22 1.081
C15: C14 1.394, C23 1.396, C25 1.501
C17: C4 1.555, B9 1.570, H13 1.088, C25 1.571
F19: C20 1.346
C20: C10 1.380, C11 1.383, F19 1.346
O21: H3 0.957, B9 1.369
C23: H1 1.083, C11 1.390, C15 1.396
C24: C4 1.542, H7 1.089, H18 1.089, C25 1.541
C25: H6 1.094, C15 1.501, C17 1.571, C24 1.541

Aromatic bonds: C10:C14, C10:C20, C11:C20, C11:C23, C14:C15, C15:C23

SMILES: OB(O)[C@@H]1CC[C@@H]1c1ccc(F)cc1

Atoms in the order of the SMILES: O5, B9, O21, C17, C4, C24, C25, C15, C14, C10, C20, F19, C11, C23